Proton affinities (computed, gas phase, 298.15 K, machine-learned potential, ±1.9 kJ/mol):

COc1ccc(CO)s1:

| ion formed | atom | proton affinity (kJ/mol) |
| --- | --- | --- |
| C[OH+]c1ccc(CO)s1 | O | 768.9 |

N#CCNCC1CC1:

| ion formed | atom | proton affinity (kJ/mol) |
| --- | --- | --- |
| N#CC[NH2+]CC1CC1 | N | 884.7 |
| [NH+]#CCNCC1CC1 | N | 800.3 |

O=C1CC(S)N1:

| ion formed | atom | proton affinity (kJ/mol) |
| --- | --- | --- |
| [OH+]=C1CC(S)N1 | O | 847.9 |
| O=C1CC([SH2+])N1 | S | 756.8 |

CS(=O)(=O)CC=CCF:

| ion formed | atom | proton affinity (kJ/mol) |
| --- | --- | --- |
| CS(=O)(=[OH+])CC=CCF | O | 831.6 |

CC(C)(N)CN:

| ion formed | atom | proton affinity (kJ/mol) |
| --- | --- | --- |
| CC(C)([NH3+])CN | N | 966.9 |
| CC(C)(N)C[NH3+] | N | 958.5 |

COc1nc(SC)cs1:

| ion formed | atom | proton affinity (kJ/mol) |
| --- | --- | --- |
| COc1[nH+]c(SC)cs1 | N | 925.2 |
| COc1nc([SH+]C)cs1 | S | 844.6 |
| C[OH+]c1nc(SC)cs1 | O | 738.8 |

OCC=CCCl:

| ion formed | atom | proton affinity (kJ/mol) |
| --- | --- | --- |
| [OH2+]CC=CCCl | O | 804.2 |

CS(=O)C1C=CCC1:

| ion formed | atom | proton affinity (kJ/mol) |
| --- | --- | --- |
| CS(=[OH+])C1C=CCC1 | O | 905.4 |

C=C(C=CBr)C(=O)O:

| ion formed | atom | proton affinity (kJ/mol) |
| --- | --- | --- |
| C=C(C=CBr)C(O)=[OH+] | O | 812.2 |

Cc1nc(C(=O)O)cs1:

| ion formed | atom | proton affinity (kJ/mol) |
| --- | --- | --- |
| Cc1nc(C(O)=[OH+])cs1 | O | 854.4 |
| Cc1nc(C(=O)[OH2+])cs1 | O | 770.5 |